Computed heats of reaction (isolated molecules, 298.15 K, from a machine-learned potential, ±0.5 kcal/mol)

reaction: type, ΔH (kcal/mol), Gibbs energy of reaction (kcal/mol)
N#CC(N)CCl + C ⇌ CC#N + NCCCl: exchange of groups with methane, 0.1, -1.2
N#CC(N)CCl + C ⇌ C#N + CC(N)CCl: exchange of groups with methane, 4.7, 4.4